Calculated bonds broken and formed (isolated molecules, 298.15 K, bond dissociation enthalpies in kcal/mol, ±0.6 kcal/mol)

C=CC(O)SC=Cc1ccco1 + chloromethane, CCl → methane, C + C=CC(O)(Cl)SC=Cc1ccco1; broken H-C in C=CC(O)SC=Cc1ccco1 79.6, C-Cl in chloromethane, CCl 83.6; formed H-C in methane, C 104.7, C-Cl in C=CC(O)(Cl)SC=Cc1ccco1 64.2; ΔH 163.2 - 168.9 = -5.7 kcal/mol

C=CC(OC(C)=O)SC=CCCO + methane, C → ethanol, CCO + C=CC(OC(C)=O)SC=CC; broken C-C in C=CC(OC(C)=O)SC=CCCO 70.5, C-H in methane, C 104.7; formed C-C in ethanol, CCO 87.0, C-H in C=CC(OC(C)=O)SC=CC 85.0; ΔH 175.2 - 172.0 = 3.2 kcal/mol

C=CC(OC(C)=O)SC=CS(C)=O + water, O → C=CC(O)OC(C)=O + CS(=O)C=CS; broken C-S in C=CC(OC(C)=O)SC=CS(C)=O 53.5, O-H in water, O 118.6; formed C-O in C=CC(O)OC(C)=O 86.5, S-H in CS(=O)C=CS 82.2; ΔH 172.1 - 168.7 = 3.4 kcal/mol

C=CC(OC)SC=CCF + bromine, BrBr → FCBr + C=CC(OC)SC=CBr; broken C-C in C=CC(OC)SC=CCF 102.7, Br-Br in bromine, BrBr 46.0; formed C-Br in FCBr 69.8, C-Br in C=CC(OC)SC=CBr 81.5; ΔH 148.7 - 151.3 = -2.6 kcal/mol